Geometry (computed, gas phase, Å, at the energy minimum)

C#CCCC(=O)O/N=C\CF, C7H8FNO2:

Rotational constants (GHz): 2.951, 0.386, 0.344

19
C#CCCC(=O)O/N=C\CF C7H8FNO2
C 0.8639 4.3420 -1.0777
C 1.1963 3.3292 -0.5156
C 1.5655 2.0842 0.1538
C 0.4970 1.0156 -0.0556
C 0.8925 -0.2641 0.6258
O 1.8991 -0.4365 1.2473
O 0.0334 -1.3335 0.5289
N -1.1419 -1.0562 -0.2106
C -1.8426 -2.1176 -0.2660
C -1.4777 -3.4337 0.3394
F -2.4709 -4.3447 0.0413
H 0.5836 5.2404 -1.5682
H 1.7052 2.2650 1.2188
H 2.5228 1.7302 -0.2264
H 0.3377 0.8201 -1.1152
H -0.4681 1.3416 0.3290
H -2.7762 -2.0340 -0.8064
H -1.3863 -3.3524 1.4216
H -0.5334 -3.7959 -0.0643

COC/C=C/[C@@H](O)c1ccco1, C9H12O3:

Rotational constants (GHz): 2.459, 0.381, 0.341

24
COC/C=C/[C@@H](O)c1ccco1 C9H12O3
C 3.3250 -2.3333 0.1132
O 3.5664 -1.1037 0.7652
C 2.3782 -0.5222 1.2650
C 1.4846 -0.0211 0.1733
C 0.2200 -0.4057 0.0178
C -0.6800 0.1132 -1.0558
O -1.2274 -1.0120 -1.7371
C -1.7666 0.9604 -0.4790
C -2.0114 1.4922 0.7430
C -3.2415 2.2200 0.6262
C -3.6467 2.0705 -0.6557
O -2.7577 1.3074 -1.3518
H 2.8575 -3.0497 0.7961
H 2.6789 -2.2111 -0.7586
H 4.2899 -2.7175 -0.2032
H 1.8346 -1.2414 1.8896
H 2.7028 0.3041 1.8969
H 1.9247 0.6899 -0.5188
H -0.2244 -1.1335 0.6886
H -0.0935 0.7173 -1.7572
H -1.9731 -0.7020 -2.2577
H -1.3917 1.3828 1.6148
H -3.7512 2.7739 1.3939
H -4.4975 2.4215 -1.2087

N#Cc1ccc([C@@H]2CC[C@H]([C@H]3CO3)C2=O)cc1, C14H13NO2:

Rotational constants (GHz): 1.082, 0.261, 0.238

30
N#Cc1ccc([C@@H]2CC[C@H]([C@H]3CO3)C2=O)cc1 C14H13NO2
N 6.1687 -1.1348 -0.3527
C 5.0710 -0.7653 -0.3707
C 3.7125 -0.3057 -0.3893
C 2.7251 -1.0206 0.2933
C 1.4150 -0.5706 0.2804
C 1.0708 0.5942 -0.4113
C -0.3473 1.0817 -0.4061
C -0.9373 1.4593 0.9568
C -2.4518 1.4031 0.7213
C -2.6530 0.1595 -0.1538
C -2.8352 -1.0842 0.6825
C -2.3904 -2.4125 0.2725
O -1.6424 -1.6537 1.2393
C -1.3563 0.0727 -0.9630
O -1.1675 -0.6640 -1.8970
C 2.0625 1.2935 -1.0951
C 3.3795 0.8540 -1.0874
H 2.9909 -1.9221 0.8257
H 0.6482 -1.1283 0.8020
H -0.4272 1.9504 -1.0706
H -0.6447 0.7153 1.6976
H -0.5963 2.4340 1.2987
H -2.7746 2.2936 0.1796
H -3.0197 1.3547 1.6490
H -3.5013 0.2430 -0.8343
H -3.6550 -1.0272 1.3917
H -2.8941 -3.2783 0.6809
H -1.9006 -2.5336 -0.6835
H 1.8041 2.1913 -1.6403
H 4.1466 1.4004 -1.6160